Enthalpies of isomers, computed (isolated molecules, 298.15 K, ±0.8 kJ/mol):

**C11H14O**

{"isomer": "C#C[C@@H]1CCCO[C@H](C#C)[C@@H]1C", "delta_h_relative_to_the_lowest_isomer_listed_kj_per_mol": 7.6}
{"isomer": "C#C[C@@H]1CCCO[C@H](C#C)[C@H]1C", "delta_h_relative_to_the_lowest_isomer_listed_kj_per_mol": 1.9}
{"isomer": "C#C[C@@H]1CCCO[C@@H](C#C)[C@H]1C", "delta_h_relative_to_the_lowest_isomer_listed_kj_per_mol": 1.2}
{"isomer": "C#C[C@@H]1CCCO[C@@H](C#C)[C@@H]1C", "delta_h_relative_to_the_lowest_isomer_listed_kj_per_mol": 0.0}

**C3H4ClNO**

{"isomer": "O/C=C\\C=N/Cl", "delta_h_relative_to_the_lowest_isomer_listed_kj_per_mol": 28.2}
{"isomer": "O/C=C/C=N\\Cl", "delta_h_relative_to_the_lowest_isomer_listed_kj_per_mol": 22.2}
{"isomer": "O/C=C/C=N/Cl", "delta_h_relative_to_the_lowest_isomer_listed_kj_per_mol": 22.2}
{"isomer": "O/C=C\\C=N\\Cl", "delta_h_relative_to_the_lowest_isomer_listed_kj_per_mol": 0.0}